**Vibrations (calculated, isolated molecules, harmonic)**

FC(F)(F)O[C@]1(F)NCCCS1, C5H7F4NOS:

Frequencies (harmonic, cm-1): 49, 71, 94, 164, 202, 245, 267, 322, 352, 391, 412, 434, 469, 518, 549, 625, 658, 690, 700, 710, 776, 869, 874, 895, 966, 983, 1026, 1075, 1121, 1151, 1202, 1206, 1241, 1260, 1267, 1300, 1314, 1328, 1389, 1415, 1476, 1480, 1502, 1520, 3005, 3048, 3059, 3103, 3109, 3121, 3531
Zero-point energy: 83.7 kcal/mol
Entropy at 298.15 K (vibrations below 60 cm^-1 counted as 60): 431.7 J/(mol K)
Rotational constants (GHz): 1.786, 0.553, 0.501

FC(F)(F)O[C@]1(F)Sc2c(noc2Cl)[C@@]1(F)C(F)(F)F, C7ClF8NO2S:

Frequencies (harmonic, cm-1): 31, 41, 55, 69, 73, 107, 127, 174, 190, 213, 219, 252, 268, 276, 290, 307, 338, 365, 394, 433, 450, 476, 509, 538, 549, 563, 602, 611, 619, 632, 666, 728, 739, 761, 845, 899, 934, 954, 1062, 1064, 1107, 1128, 1166, 1208, 1228, 1238, 1254, 1264, 1268, 1320, 1337, 1456, 1541, 1648
Zero-point energy: 52.3 kcal/mol
Entropy at 298.15 K (vibrations below 60 cm^-1 counted as 60): 560.0 J/(mol K)
Rotational constants (GHz): 0.427, 0.235, 0.172

FC(F)(F)O[C@]1(/N=C/c2ncc3scnc3n2)CN1, C9H6F3N5OS:

Frequencies (harmonic, cm-1): 21, 33, 46, 61, 88, 129, 174, 185, 192, 209, 246, 352, 361, 365, 372, 429, 436, 490, 506, 519, 542, 550, 568, 608, 636, 693, 708, 722, 742, 792, 809, 838, 867, 872, 906, 928, 944, 962, 975, 988, 1002, 1022, 1096, 1098, 1138, 1232, 1242, 1251, 1255, 1264, 1281, 1314, 1325, 1340, 1346, 1382, 1422, 1451, 1502, 1504, 1560, 1602, 1708, 3125, 3147, 3178, 3223, 3253, 3526
Zero-point energy: 101.0 kcal/mol
Entropy at 298.15 K (vibrations below 60 cm^-1 counted as 60): 528.4 J/(mol K)
Rotational constants (GHz): 0.922, 0.142, 0.129

FC(F)(F)OC1(NCc2cccc(Cl)c2)CCCCC1, C14H17ClF3NO:

Frequencies (harmonic, cm-1): 18, 31, 35, 45, 75, 116, 140, 158, 174, 193, 214, 256, 270, 300, 314, 332, 364, 374, 418, 419, 433, 449, 476, 509, 515, 532, 555, 610, 635, 662, 689, 691, 705, 756, 761, 790, 797, 810, 852, 878, 887, 913, 919, 929, 955, 966, 988, 993, 1016, 1025, 1045, 1062, 1097, 1103, 1112, 1121, 1140, 1166, 1182, 1183, 1209, 1224, 1237, 1263, 1285, 1286, 1305, 1319, 1322, 1333, 1355, 1369, 1377, 1392, 1393, 1397, 1417, 1464, 1485, 1491, 1492, 1494, 1500, 1510, 1513, 1538, 1625, 1646, 3020, 3033, 3044, 3050, 3052, 3056, 3080, 3082, 3090, 3099, 3105, 3109, 3175, 3198, 3201, 3216, 3582
Zero-point energy: 186.7 kcal/mol
Entropy at 298.15 K (vibrations below 60 cm^-1 counted as 60): 570.2 J/(mol K)
Rotational constants (GHz): 0.554, 0.171, 0.149

FC(F)(F)OC1(OC(F)(F)F)CCCS1, C6H6F6O2S:

Frequencies (harmonic, cm-1): 19, 46, 59, 82, 130, 150, 150, 211, 242, 281, 324, 333, 376, 436, 461, 499, 529, 545, 557, 621, 638, 645, 673, 704, 709, 786, 848, 854, 885, 915, 944, 1025, 1041, 1065, 1087, 1155, 1175, 1202, 1210, 1233, 1248, 1261, 1279, 1290, 1308, 1327, 1358, 1376, 1484, 1494, 1509, 3071, 3074, 3081, 3121, 3139, 3145
Zero-point energy: 83.5 kcal/mol
Entropy at 298.15 K (vibrations below 60 cm^-1 counted as 60): 489.3 J/(mol K)
Rotational constants (GHz): 0.671, 0.517, 0.370

FC(F)(F)O[C@]1(O[C@H]2CCCC[C@@H](Br)S2)CO[C@H](Br)C1, C11H15Br2F3O3S:

Frequencies (harmonic, cm-1): 25, 28, 40, 51, 63, 78, 109, 122, 132, 161, 183, 210, 217, 239, 245, 279, 298, 314, 324, 354, 370, 382, 417, 450, 468, 481, 506, 527, 560, 601, 634, 654, 690, 709, 724, 737, 771, 792, 816, 848, 875, 922, 936, 953, 954, 973, 995, 1020, 1056, 1068, 1084, 1101, 1118, 1122, 1136, 1168, 1190, 1194, 1204, 1226, 1232, 1239, 1244, 1250, 1257, 1289, 1293, 1311, 1317, 1318, 1334, 1356, 1361, 1375, 1385, 1397, 1397, 1415, 1473, 1481, 1488, 1499, 1502, 1516, 3024, 3035, 3038, 3049, 3054, 3072, 3079, 3082, 3090, 3098, 3101, 3113, 3161, 3169, 3176
Zero-point energy: 165.8 kcal/mol
Entropy at 298.15 K (vibrations below 60 cm^-1 counted as 60): 614.4 J/(mol K)
Rotational constants (GHz): 0.232, 0.152, 0.099